# Conformers of CC(=O)NCC(C)(C)n1nc(C#CO)c(S(N)(=O)=O)n1 (computed, isolated molecules, atoms numbered as in the SMILES, hydrogens last, from a machine-learned potential, ±0.1 kcal/mol)

conformer	shape	relative energy (kcal/mol)
1	C1-C2-N4-C5 178°; C2-N4-C5-C6 100°; N4-C5-C6-C7 -51°; C5-C6-N9-N10 173°; C11-C15-S16-N17 -65°	0.00
2	C1-C2-N4-C5 -178°; C2-N4-C5-C6 -101°; N4-C5-C6-C7 52°; C5-C6-N9-N10 -176°; C11-C15-S16-N17 75°	0.62
3	C1-C2-N4-C5 -179°; C2-N4-C5-C6 -100°; N4-C5-C6-C7 176°; C5-C6-N9-N10 -172°; C11-C15-S16-N17 -58°	0.96
4	C1-C2-N4-C5 178°; C2-N4-C5-C6 100°; N4-C5-C6-C7 -177°; C5-C6-N9-N10 -4°; C11-C15-S16-N17 -104°	1.23
5	C1-C2-N4-C5 179°; C2-N4-C5-C6 -99°; N4-C5-C6-C7 179°; C5-C6-N9-N10 -2°; C11-C15-S16-N17 86°	1.29